Isomers (computed, isolated molecules, 298.15 K)

**C9H17N (±1.9 kJ/mol)**

isomer	relative enthalpy (kJ/mol)
C1CC[C@H]2CNCC[C@@H]2C1	0
CC(C)(C)CCCCC#N	17
CC(C)[C@H]1CN[C@H]2CC[C@H]21	105
C=CC1CCN(CC)CC1	99

**C8H13Br (±0.8 kJ/mol)**

isomer	relative enthalpy (kJ/mol)
CC[C@H]1CCC=C[C@@H]1Br	4
CC[C@H]1CCC=C[C@H]1Br	0

**C5H8FNO2Si (±0.8 kJ/mol)**

isomer	relative enthalpy (kJ/mol)
O=C1NC(=O)[C@@H](CF)[C@H]1[SiH3]	8
O=C1NC(=O)[C@H](CF)[C@H]1[SiH3]	0

**C13H21NS (±3 kJ/mol)**

isomer	relative enthalpy (kJ/mol)
C#CN1CCC[C@H]2CSC[C@@H](C(C)C)[C@@H]21	187
CC(C)(C)[C@H]1CCCCCc2scnc21	0
CSc1ccc(C)c(N(C)C)c1C(C)C	80